Bond strengths, calculated (isolated molecules, 298.15 K, from a machine-learned potential, ±0.6 kcal/mol):

**CC(=O)Oc1ncccc1CO**

bond: radicals formed; bond dissociation enthalpy (kcal/mol)
C-O: acetyl radical (C[C]=O) + [O]c1ncccc1CO; 80.3
C-O: [CH2]c1cccnc1OC(C)=O + hydroxyl radical ([OH]); 83.9
C-H: CC(=O)Oc1ncccc1[CH]O + hydrogen atom ([H]); 86.8
C-C: methyl radical ([CH3]) + O=[C]Oc1ncccc1CO; 94.5
C-H: [CH2]C(=O)Oc1ncccc1CO + hydrogen atom ([H]); 98.7
C-O: CC([O])=O + OCc1[c]nccc1; 100.8
C-C: CC(=O)Oc1[c]cccn1 + [CH2]O; 103.2
O-H: CC(=O)Oc1ncccc1C[O] + hydrogen atom ([H]); 106.7
C-H: CC(=O)Oc1n[c]ccc1CO + hydrogen atom ([H]); 108.5
C-H: CC(=O)Oc1ncc[c]c1CO + hydrogen atom ([H]); 113.2
C-H: CC(=O)Oc1nc[c]cc1CO + hydrogen atom ([H]); 114.2

**NCC1CCC(C2CC2)CC1C(N)=O**

C-C: [CH2]N + NC(=O)C1[CH]CCC(C2CC2)C1; 82.6
C-N: amino radical ([NH2]) + [CH2]C1CCC(C2CC2)CC1C(N)=O; 87.4
C-C: NCC1[CH]CC(C2CC2)CC1 + N[C]=O; 87.4
C-H: N[CH]C1CCC(C2CC2)CC1C(N)=O + hydrogen atom ([H]); 90.8
C-H: NCC1CC[C](C2CC2)CC1C(N)=O + hydrogen atom ([H]); 94.6
C-H: NCC1CCC(C2CC2)C[C]1C(N)=O + hydrogen atom ([H]); 94.7
C-C: NCC1CC[CH]CC1C(N)=O + [CH]1CC1; 96.7
C-H: NCC1CCC(C2CC2)[CH]C1C(N)=O + hydrogen atom ([H]); 98.7
C-N: NCC1CCC(C2CC2)CC1[C]=O + amino radical ([NH2]); 98.9
C-H: NCC1[CH]CC(C2CC2)CC1C(N)=O + hydrogen atom ([H]); 98.9
C-H: NC[C]1CCC(C2CC2)CC1C(N)=O + hydrogen atom ([H]); 98.9
C-H: NCC1C[CH]C(C2CC2)CC1C(N)=O + hydrogen atom ([H]); 99.0
N-H: [NH]CC1CCC(C2CC2)CC1C(N)=O + hydrogen atom ([H]); 101.3
C-H: NCC1CCC([C]2CC2)CC1C(N)=O + hydrogen atom ([H]); 105.6
C-H: NCC1CCC(C2[CH]C2)CC1C(N)=O + hydrogen atom ([H]); 108.6
N-H: [NH]C(=O)C1CC(C2CC2)CCC1CN + hydrogen atom ([H]); 112.5